## Calculated tautomers (gas phase, 298.15 K, machine-learned potential, ±0.7 kcal/mol)

tautomer A: tautomer B | ΔH (A to B) (kcal/mol) | ΔG (A to B) (kcal/mol)
- O=[N+]([O-])C1CC1C=CCc1ccccc1: [O-][N+](O)=C1CC1C=CCc1ccccc1 | 29.9 | 29.6